## Calculated geometry (isolated molecules, Å, at the energy minimum)

### C=CO[C@@H](/C=C\P(C)C)OC, C8H15O2P

26
C8H15O2P
C 0.377 2.625 1.763
H 0.777 -3.886 1.025
H 1.670 -0.111 1.365
C -0.387 1.968 0.895
H 1.349 -1.654 2.185
H -0.147 0.293 -1.839
O -1.832 1.420 -1.487
H 2.883 -1.400 1.324
H -1.454 1.849 1.026
C -0.775 0.648 -1.018
H -1.179 -2.355 0.673
H -0.873 2.015 -3.225
C 1.813 -1.189 1.315
H 1.438 2.741 1.601
H -0.073 3.057 2.642
H -0.777 3.167 -1.874
C 1.205 -3.617 0.058
H 0.682 -4.161 -0.727
C -0.668 -1.576 0.113
H 2.251 -3.922 0.040
O 0.139 1.421 -0.239
H -2.416 -0.395 0.006
C -1.416 2.442 -2.378
H -2.317 2.931 -2.733
P 1.099 -1.812 -0.261
C -1.368 -0.497 -0.250

Rotational constants (GHz): 1.425, 0.578, 0.465

### C=C(C(C)C)n1cccc1, C9H13N

23
C9H13N
H -2.153 -0.420 -0.670
H 1.755 -0.574 -2.627
H -2.060 -0.905 3.628
C 1.643 -1.269 0.143
C 0.455 0.481 -1.238
H 1.197 2.187 -0.139
C 0.293 1.895 -0.676
C 0.570 -0.517 -0.114
H 1.466 1.122 -3.022
H 1.646 -1.976 0.958
C -0.502 -0.750 2.110
N -0.556 -0.582 0.746
C 1.629 0.421 -2.204
H -0.451 0.236 -1.800
C -1.783 -0.800 2.593
H 0.134 2.605 -1.486
H 2.531 -1.187 -0.462
H 0.446 -0.782 2.615
C -2.658 -0.662 1.481
C -1.877 -0.525 0.363
H 2.556 0.704 -1.706
H -0.549 1.961 0.010
H -3.734 -0.663 1.498

Rotational constants (GHz): 2.792, 0.902, 0.786

### COC[C@@H]1N[C@H]1F, C4H8FNO

15
C4H8FNO
C -1.188 -0.561 -0.476
C -0.223 0.586 -0.557
H -1.000 -0.699 1.568
H 0.236 0.615 -1.552
H 0.277 -2.075 0.236
F -1.346 -2.991 -0.553
O 0.762 0.421 0.436
H 2.418 1.279 1.211
C -0.751 -1.886 -0.031
H -2.010 -0.522 -1.177
C 1.705 1.469 0.415
H 2.231 1.503 -0.543
H -0.755 1.533 -0.404
H 1.221 2.435 0.585
N -1.579 -1.107 0.843

Rotational constants (GHz): 7.152, 1.324, 1.300

### O=C(O[C@@H](CC(=O)C1CC1)[C@@H]1NCCCO1)c1ncc[nH]1, C14H19N3O4

40
C14H19N3O4
H 1.633 4.655 -2.344
O 1.534 -1.008 1.564
H 0.757 -1.214 -0.689
H 1.066 -1.280 -3.130
H -1.658 0.431 0.155
H 1.284 1.135 0.104
H 0.286 1.710 1.424
C 0.213 -1.802 3.328
H 0.597 5.845 -0.380
H 1.618 3.577 -0.091
H -1.097 0.441 -2.185
H 1.469 -3.507 5.748
O -1.366 2.512 -0.946
C 0.068 5.012 -0.816
C 0.428 -1.095 2.055
C 0.035 -0.926 -3.209
C 0.677 3.643 -0.615
N -0.895 -1.963 4.020
H 2.213 -2.382 3.559
C -0.914 -2.120 -3.230
O -0.690 -0.591 1.559
H -1.233 -2.976 5.870
H 0.009 3.880 -2.702
C 0.824 -2.968 5.079
N -0.215 -0.046 -2.068
C -0.521 -2.690 5.116
H -0.625 -2.831 -4.006
N 1.279 -2.392 3.930
C 0.256 1.354 0.390
C 0.679 4.313 -1.975
C -0.245 -0.799 -0.843
C -0.626 0.122 0.306
H -0.038 -0.339 -4.123
O -1.184 -1.863 -0.839
C -0.257 2.504 -0.450
C -0.889 -2.794 -1.869
H 0.101 -3.235 -1.689
H -1.009 5.049 -0.773
H -1.930 -1.781 -3.442
H -1.634 -3.582 -1.791

Rotational constants (GHz): 0.411, 0.186, 0.141

### O=C=C(CBr)c1cccs1, C7H5BrOS

15
C7H5BrOS
O 0.851 -3.171 -1.441
Br 0.621 1.228 -2.889
C -0.450 1.009 0.554
H 2.374 -0.346 -2.109
H -1.707 2.078 2.029
C 1.600 0.165 -1.549
C 0.726 -0.774 -0.801
C -0.175 -0.297 0.244
C -1.364 1.133 1.638
H 2.043 0.900 -0.884
H -0.038 1.846 0.012
H -2.454 -0.274 2.932
S -1.035 -1.373 1.283
C -1.769 -0.072 2.127
C 0.778 -2.053 -1.144

Rotational constants (GHz): 1.233, 0.512, 0.379

### O=C(O)[C@@H]1CNC[C@@H](CCN(B(O)O)[C@]2(F)CNCO2)C1, C11H21BFN3O5

42
C11H21BFN3O5
C -3.927 -0.636 -0.365
C -2.540 -0.199 -0.836
H 0.822 0.605 1.368
H -0.826 -2.251 1.339
N -2.888 -2.266 1.084
H -4.872 -2.385 0.462
H 3.387 -3.034 0.120
H -2.938 -3.194 1.478
F 2.272 1.291 -1.844
H -4.637 -0.522 -1.189
H 1.062 -1.126 1.175
C 2.638 1.305 -0.477
C -3.903 -2.101 0.057
H 2.919 3.600 1.301
C 1.029 -0.180 0.643
H 2.089 4.329 -0.104
H -3.700 -2.711 -0.836
H -2.326 -0.729 -1.770
O 2.770 -2.319 0.271
H -1.322 -2.617 -0.320
H 4.515 1.599 0.536
C -1.552 -2.001 0.566
H 4.925 -1.695 -0.922
B 3.212 -1.087 -0.156
N 3.865 3.287 -0.528
H -4.395 1.830 1.631
H -2.528 0.867 -1.062
C -1.439 -0.533 0.169
C 2.673 3.484 0.246
O -5.456 -0.140 1.431
O 4.421 -0.895 -0.783
C -0.069 -0.201 -0.413
H 4.689 1.463 -1.227
O 1.872 2.282 0.129
H -1.602 0.067 1.070
H -0.109 0.774 -0.901
H 0.189 -0.930 -1.187
O -3.914 1.391 0.918
C -4.513 0.192 0.761
C 4.070 1.845 -0.427
N 2.371 0.033 0.088
H 3.665 3.507 -1.497

Rotational constants (GHz): 0.560, 0.144, 0.123